# Geometry and vibrations of O=C(Nc1cn[nH]n1)[C@H]1C[C@@H]2CCCC[C@@H]21, C11H16N4O, calculated (gas phase, Å, at the energy minimum)

Vibrational wavenumbers, cm⁻¹: 20, 44, 63, 76, 125, 157, 169, 228, 282, 326, 337, 353, 367, 379, 441, 461, 480, 512, 604, 639, 699, 708, 718, 736, 772, 793, 816, 869, 872, 900, 911, 921, 947, 967, 986, 998, 1010, 1037, 1040, 1072, 1076, 1120, 1132, 1154, 1160, 1161, 1184, 1190, 1208, 1226, 1249, 1262, 1266, 1283, 1302, 1322, 1335, 1344, 1362, 1379, 1384, 1386, 1394, 1404, 1427, 1477, 1484, 1493, 1497, 1507, 1508, 1532, 1616, 1752, 3016, 3018, 3020, 3024, 3049, 3056, 3065, 3072, 3073, 3078, 3081, 3088, 3141, 3323, 3639, 3694
Zero-point energy: 171.3 kcal/mol
Entropy at 298.15 K (vibrations below 60 cm^-1 counted as 60): 490.5 J/(mol K)
Rotational constants (GHz): 1.671, 0.226, 0.212

32
C11H16N4O
C -3.257 0.004 1.115
H -1.968 -1.667 0.831
C -0.463 0.764 1.502
C 1.524 -0.228 -0.486
N 1.650 -0.723 -1.759
H -3.523 0.727 3.138
N 3.592 -0.161 -4.491
H -1.102 1.348 3.467
N 2.596 -0.813 -3.902
C 0.413 -0.477 1.788
H 0.212 -1.855 0.001
C 3.592 0.692 -2.589
H -2.555 -1.002 -0.680
H 0.208 1.590 1.269
H 3.850 -0.350 -5.441
H 3.868 1.314 -1.761
C -2.740 0.286 2.521
H -3.515 0.948 0.623
H -0.961 0.747 -0.694
C -2.189 -0.729 0.312
C -0.907 0.091 0.176
H 1.015 -1.435 -2.075
H 1.399 -0.296 2.206
H -0.110 -1.234 2.372
H -4.167 -0.595 1.154
C -1.536 1.222 2.473
C 0.365 -0.811 0.280
H -1.887 2.209 2.159
O 2.265 0.634 -0.053
C 2.582 -0.279 -2.684
N 4.218 0.741 -3.765
H -2.465 -0.663 2.992